Calculated proton affinities (isolated molecules, 298.15 K, ±2 kJ/mol)

COC(=O)c1ccc(Br)cc1:

ion formed: atom, proton affinity (kJ/mol)
- COC(=[OH+])c1ccc(Br)cc1: O, 836.8
- C[OH+]C(=O)c1ccc(Br)cc1: O, 750.6

N#CCC(=O)OC(=O)Cc1ccc(Cl)cc1:

- N#CCC(=O)OC(=[OH+])Cc1ccc(Cl)cc1: O, 798.8
- [NH+]#CCC(=O)OC(=O)Cc1ccc(Cl)cc1: N, 794.3
- N#CCC(=[OH+])OC(=O)Cc1ccc(Cl)cc1: O, 791.4

CC(C)c1ccncc1CO:

- CC(C)c1cc[nH+]cc1CO: N, 968.9
- CC(C)c1ccncc1C[OH2+]: O, 788.3

COC(=O)N1CCC(OC)CC1=O:

- COC(=O)N1CCC(OC)CC1=[OH+]: O, 939.2
- COC(=[OH+])N1CCC(OC)CC1=O: O, 927.7